Isomers, calculated (gas phase, 298.15 K):

C12H16N2O2 (±0.011 eV):

{"isomer": "N[C@H](Cc1ccccc1)C(=O)NC[C@@H]1CO1", "delta_h_relative_to_the_lowest_isomer_listed_ev": 0.000}
{"isomer": "N[C@H](Cc1ccccc1)C(=O)NC[C@H]1CO1", "delta_h_relative_to_the_lowest_isomer_listed_ev": 0.067}

C11H18F4N2OS (±0.013 eV):

{"isomer": "CC(=O)CN[C@H](N)[C@@]1(C(F)(F)F)C[C@H](F)CCCS1", "delta_h_relative_to_the_lowest_isomer_listed_ev": 0.000}
{"isomer": "CC(=O)CN[C@H](N)[C@]1(C(F)(F)F)C[C@H](F)CCCS1", "delta_h_relative_to_the_lowest_isomer_listed_ev": 0.027}
{"isomer": "CC(=O)CN[C@H](N)[C@]1(C(F)(F)F)C[C@@H](F)CCCS1", "delta_h_relative_to_the_lowest_isomer_listed_ev": 0.070}
{"isomer": "CC(=O)CN[C@H](N)[C@@]1(C(F)(F)F)C[C@@H](F)CCCS1", "delta_h_relative_to_the_lowest_isomer_listed_ev": 0.089}

C6H14N2 (±0.016 eV):

{"isomer": "CC(C)[C@H]1N[C@@H]1CN", "delta_h_relative_to_the_lowest_isomer_listed_ev": 0.381}
{"isomer": "C=C(C)[C@H](N)CCN", "delta_h_relative_to_the_lowest_isomer_listed_ev": 0.000}
{"isomer": "CC(C)(C)[C@H]1N[C@@H]1N", "delta_h_relative_to_the_lowest_isomer_listed_ev": 0.215}
{"isomer": "C/N=N/CC(C)(C)C", "delta_h_relative_to_the_lowest_isomer_listed_ev": 0.500}
{"isomer": "CC[C@H]1N[C@@H]1N(C)C", "delta_h_relative_to_the_lowest_isomer_listed_ev": 0.820}
{"isomer": "CC[N@]1C[C@H]1N(C)C", "delta_h_relative_to_the_lowest_isomer_listed_ev": 1.089}

C15H20F2N3PS (±0.014 eV):

{"isomer": "CC(C)c1ccc(N[C@H](c2nncs2)[P@@](C)CC(F)F)cc1", "delta_h_relative_to_the_lowest_isomer_listed_ev": 0.000}
{"isomer": "CC(C)c1ccc(N[C@H](c2nncs2)[P@](C)CC(F)F)cc1", "delta_h_relative_to_the_lowest_isomer_listed_ev": 0.010}

C9H12O2S (±0.01 eV):

{"isomer": "C#CC[C@H]1C[C@@H]1/C=C\\S(C)(=O)=O", "delta_h_relative_to_the_lowest_isomer_listed_ev": 0.025}
{"isomer": "C#CC[C@H]1C[C@@H]1/C=C/S(C)(=O)=O", "delta_h_relative_to_the_lowest_isomer_listed_ev": 0.007}
{"isomer": "C#CC[C@H]1C[C@H]1/C=C/S(C)(=O)=O", "delta_h_relative_to_the_lowest_isomer_listed_ev": 0.000}
{"isomer": "C#CC[C@H]1C[C@H]1/C=C\\S(C)(=O)=O", "delta_h_relative_to_the_lowest_isomer_listed_ev": 0.090}

C18H26N2O3S (±0.015 eV):

{"isomer": "CCO[C@H]1c2nc(CC[C@@H]3CNCS3)ccc2CC[C@]1(C=O)CO", "delta_h_relative_to_the_lowest_isomer_listed_ev": 0.127}
{"isomer": "CCO[C@H]1c2nc(CC[C@H]3CNCS3)ccc2CC[C@@]1(C=O)CO", "delta_h_relative_to_the_lowest_isomer_listed_ev": 0.096}
{"isomer": "CCO[C@H]1c2nc(CC[C@H]3CNCS3)ccc2CC[C@]1(C=O)CO", "delta_h_relative_to_the_lowest_isomer_listed_ev": 0.110}
{"isomer": "CCO[C@H]1c2nc(CC[C@@H]3CNCS3)ccc2CC[C@@]1(C=O)CO", "delta_h_relative_to_the_lowest_isomer_listed_ev": 0.000}

C8H10O4S2 (±0.03 eV):

{"isomer": "CS(=O)(=O)CC(=O)[C@H](O)c1cccs1", "delta_h_relative_to_the_lowest_isomer_listed_ev": 0.000}
{"isomer": "CS(=O)(=O)c1ccccc1S(C)(=O)=O", "delta_h_relative_to_the_lowest_isomer_listed_ev": 0.121}
{"isomer": "CS(=O)(=O)c1ccc(S(C)(=O)=O)cc1", "delta_h_relative_to_the_lowest_isomer_listed_ev": 0.038}
{"isomer": "C[S@](=O)COC(=O)OCc1cccs1", "delta_h_relative_to_the_lowest_isomer_listed_ev": 0.297}

C14H31N5O (±0.013 eV):

{"isomer": "CC(C)[C@H]1N[C@H](CN)[C@@H]2CNC[C@H](N(C)C)[C@@]2(CO)N1", "delta_h_relative_to_the_lowest_isomer_listed_ev": 0.208}
{"isomer": "CC(C)[C@H]1N[C@H](CN)[C@@H]2CNC[C@@H](N(C)C)[C@]2(CO)N1", "delta_h_relative_to_the_lowest_isomer_listed_ev": 0.223}
{"isomer": "CC(C)[C@H]1N[C@H](CN)[C@H]2CNC[C@@H](N(C)C)[C@]2(CO)N1", "delta_h_relative_to_the_lowest_isomer_listed_ev": 0.094}
{"isomer": "CC(C)[C@H]1N[C@H](CN)[C@H]2CNC[C@@H](N(C)C)[C@@]2(CO)N1", "delta_h_relative_to_the_lowest_isomer_listed_ev": 0.000}